## Reaction energies (calculated, gas phase, 298.15 K, ±2 to 5 kJ/mol)

| reaction | type | ΔH (kJ/mol) | ΔG (kJ/mol) | log10 K |
| --- | --- | --- | --- | --- |
| CN(C)c1nc(N)cc([N+](=O)[O-])n1 + ClCl -> CN(CCl)c1nc(N)cc([N+](=O)[O-])n1 + Cl | chlorination of a saturated carbon | -132 | -126 | 22.0 |
| C=Cc1cccc2c(CNc3ncon3)cccc12 + BrBr -> BrCC(Br)c1cccc2c(CNc3ncon3)cccc12 | addition of bromine to the C=C bond | -109 | -59 | 10.3 |
| FC(F)C1CCNCC1 + C -> CC1CCNCC1 + FCF | exchange of groups with methane | 39 | 32 | -5.6 |
| O=C(Cc1c(C(=O)O)ccc2nc(O)ncc12)c1ccccc1 + C#N -> N#CC(O)(Cc1c(C(=O)O)ccc2nc(O)ncc12)c1ccccc1 | addition of hydrogen cyanide to the carbonyl group | -36 | 15 | -2.7 |
| OCCC(O)CCc1ccccc1 + C -> CC(O)CCc1ccccc1 + CCO | exchange of groups with methane | 19 | 6 | -1.1 |
| COC(=O)c1cc(C2CC2)nc(OC)n1 + ClCl -> COC(=O)c1nc(OC)nc(C2CC2)c1Cl + Cl | chlorination of the aromatic ring | -96 | -95 | 16.6 |
| O=CC1CCC(C(F)(F)F)C(Br)C1 + C#N -> N#CC(O)C1CCC(C(F)(F)F)C(Br)C1 | addition of hydrogen cyanide to the carbonyl group | -52 | -5 | 0.8 |
| CC(CO)CO + ClCl -> CC(Cl)(CO)CO + Cl | chlorination of a saturated carbon | -139 | -134 | 23.4 |
| C#CC1CCC(Br)C(C)C1 + Cl -> C#CC1CCC(Cl)C(C)C1 + Br | exchange of bromine for chlorine | 8 | 8 | -1.4 |
| O=C1CCC1C1CO1 + NO -> ON=C1CCC1C1CO1 + O | oxime formation | -34 | -29 | 5.0 |
| COCCOP(C)(=O)OC + C -> CCOP(C)(=O)OC + COC | exchange of groups with methane | 27 | 15 | -2.7 |
| O=[N+]([O-])C1CC=CCC1 + 3 [H][H] -> NC1CC=CCC1 + 2 O | reduction of the nitro group with hydrogen | -430 | -415 | 72.7 |